Conformers (computed, isolated molecules, atoms numbered as in the SMILES, hydrogens last, machine-learned potential, ±0.004 eV)

Cc1ccc([C@H](Cc2ccccc2)N=O)cc1:

conformer	shape	energy above the lowest (eV)
1	C4-C5-C6-C7 70°; C5-C6-C7-C8 63°; C6-C7-C8-C9 -93°; C5-C6-N14-O15 -134°	0.000
2	C4-C5-C6-C7 -110°; C5-C6-C7-C8 64°; C6-C7-C8-C9 -91°; C5-C6-N14-O15 -128°	0.001
3	C4-C5-C6-C7 -111°; C5-C6-C7-C8 65°; C6-C7-C8-C9 -89°; C5-C6-N14-O15 -128°	0.001
4	C4-C5-C6-C7 -112°; C5-C6-C7-C8 61°; C6-C7-C8-C9 82°; C5-C6-N14-O15 -130°	0.002
5	C4-C5-C6-C7 57°; C5-C6-C7-C8 174°; C6-C7-C8-C9 -90°; C5-C6-N14-O15 -114°	0.037

CO[C@H](Br)Cc1ccccc1:

conformer	shape	energy above the lowest (eV)
1	C1-O2-C3-Br4 -72°; O2-C3-C5-C6 -69°; C3-C5-C6-C7 -95°	0.000
2	C1-O2-C3-Br4 -69°; O2-C3-C5-C6 -172°; C3-C5-C6-C7 -103°	0.021
3	C1-O2-C3-Br4 -68°; O2-C3-C5-C6 61°; C3-C5-C6-C7 -76°	0.046
4	C1-O2-C3-Br4 71°; O2-C3-C5-C6 -163°; C3-C5-C6-C7 -101°	0.101
5	C1-O2-C3-Br4 69°; O2-C3-C5-C6 -59°; C3-C5-C6-C7 -67°	0.106

N#Cc1ccc([C@H]2CO2)[nH]1:

conformer	shape	energy above the lowest (eV)
1	C5-C6-C7-C8 123°	0.000
2	C5-C6-C7-C8 -53°	0.101

CSc1cc(C(=O)N[C@H]2CCCC[C@H]2F)n(C(N)N)n1:

conformer	shape	energy above the lowest (eV)
1	C1-S2-C3-C4 180°; C4-C5-C6-O7 -137°; C5-C6-N8-C9 -175°; C6-N8-C9-C10 93°; C5-N16-C17-N18 -69°; N8 on C9 equatorial; F15 on C14 axial; hydrogen bond N18-H···O7 2.03 Å	0.000
2	C1-S2-C3-C4 179°; C4-C5-C6-O7 149°; C5-C6-N8-C9 -180°; C6-N8-C9-C10 88°; C5-N16-C17-N18 -148°; N8 on C9 equatorial; F15 on C14 axial	0.004
3	C1-S2-C3-C4 180°; C4-C5-C6-O7 -29°; C5-C6-N8-C9 -175°; C6-N8-C9-C10 95°; C5-N16-C17-N18 -156°; N8 on C9 equatorial; F15 on C14 axial; hydrogen bond N8-H···N19 2.02 Å	0.007
4	C1-S2-C3-C4 173°; C4-C5-C6-O7 -154°; C5-C6-N8-C9 174°; C6-N8-C9-C10 73°; C5-N16-C17-N18 157°; N8 on C9 axial; F15 on C14 equatorial	0.059
5	C1-S2-C3-C4 0°; C4-C5-C6-O7 -157°; C5-C6-N8-C9 -173°; C6-N8-C9-C10 87°; C5-N16-C17-N18 165°; N8 on C9 equatorial; F15 on C14 axial; hydrogen bond N19-H···O7 2.18 Å	0.150

O=CC(=O)CCO:

conformer	shape	energy above the lowest (eV)
1	O1-C2-C3-O4 -178°; C2-C3-C5-C6 -175°; C3-C5-C6-O7 -64°; C5-C6-O7-H13 69°; hydrogen bond O7-H···O4 2.23 Å	0.000
2	O1-C2-C3-O4 178°; C2-C3-C5-C6 -90°; C3-C5-C6-O7 52°; C5-C6-O7-H13 54°	0.070
3	O1-C2-C3-O4 176°; C2-C3-C5-C6 -157°; C3-C5-C6-O7 70°; C5-C6-O7-H13 -166°	0.086
4	O1-C2-C3-O4 -180°; C2-C3-C5-C6 -179°; C3-C5-C6-O7 -179°; C5-C6-O7-H13 179°	0.088
5	O1-C2-C3-O4 171°; C2-C3-C5-C6 -68°; C3-C5-C6-O7 -51°; C5-C6-O7-H13 -60°	0.095

CC(=O)C[C@@H]1CC[C@@H](NC(C)=O)CC1:

conformer	shape	energy above the lowest (eV)
1	C1-C2-C4-C5 -170°; C2-C4-C5-C6 -167°; C7-C8-N9-C10 -78°; C8-N9-C10-C11 178°; C4 on C5 equatorial; N9 on C8 equatorial	0.000
2	C1-C2-C4-C5 168°; C2-C4-C5-C6 -70°; C7-C8-N9-C10 -80°; C8-N9-C10-C11 175°; C4 on C5 equatorial; N9 on C8 equatorial	0.009
3	C1-C2-C4-C5 -166°; C2-C4-C5-C6 -167°; C7-C8-N9-C10 -154°; C8-N9-C10-C11 -179°; C4 on C5 equatorial; N9 on C8 equatorial	0.010
4	C1-C2-C4-C5 60°; C2-C4-C5-C6 -180°; C7-C8-N9-C10 -158°; C8-N9-C10-C11 -177°; C4 on C5 equatorial; N9 on C8 equatorial	0.055
5	C1-C2-C4-C5 -177°; C2-C4-C5-C6 63°; C7-C8-N9-C10 -78°; C8-N9-C10-C11 178°; C4 on C5 equatorial; N9 on C8 equatorial	0.086